Torsional energies of CP(C)C1=CCC[C@@H]1C(C)(C)C (computed, isolated molecules, the rest relaxed at each angle, atoms numbered as in the SMILES, hydrogens last, ±0.1 kcal/mol)

C1-P2-C4-C5 angle (degrees),energy (kcal/mol)
0,3.3
30,4.7
60,6.5
90,5.3
120,4.6
150,4.6
180,3.8
210,1.2
240,0.0
270,1.1
300,2.1
330,2.1